# Isomers (computed, isolated molecules, 298.15 K)

## C7H9N3O2 (±2 kJ/mol)

isomer	relative enthalpy (kJ/mol)
CN(C)c1ccc([N+](=O)[O-])nc1	372
COC(=O)c1ccc(CN)nn1	164
CC(=O)NN1C[C@@H](C#N)CC1=O	88
O=C(O)[C@@H]1CNCc2cn[nH]c21	70
Nc1ccc(N(N)C(=O)O)cc1	65
N#CN1CC[C@@H](C(N)=O)CC1=O	25
CC(=O)Cc1cc(C(N)=O)n[nH]1	24
CC(=O)Nc1ccnc(CO)n1	0

## C3H5ClOS (±0.7 kJ/mol)

isomer	relative enthalpy (kJ/mol)
CS[C@@H]1O[C@@H]1Cl	5
CS[C@@H]1O[C@H]1Cl	0

## C9H9F3N4O4 (±4 kJ/mol)

isomer	relative enthalpy (kJ/mol)
COC(=O)C(F)(F)c1[nH]c(NN)c(NOC#CF)c1O	344
ONC[C@@H](Nc1ccoc1OC(F)(F)F)c1cnno1	132
O=C(N1CCC[C@@H]1OC(F)(F)F)n1nccc1[N+](=O)[O-]	0

## C10H16N2O4S (±1.1 kJ/mol)

isomer	relative enthalpy (kJ/mol)
O=CN1[C@@H](S)C[C@]2([N+](=O)[O-])CCCCCO[C@@H]12	33
O=CN1[C@H](S)C[C@]2([N+](=O)[O-])CCCCCO[C@@H]12	22
O=CN1[C@H](S)C[C@@]2([N+](=O)[O-])CCCCCO[C@@H]12	2
O=CN1[C@@H](S)C[C@@]2([N+](=O)[O-])CCCCCO[C@@H]12	0

## C9H12N2O (±2 kJ/mol)

isomer	relative enthalpy (kJ/mol)
C#CCC/C(=N\CCC#N)OC	299
C(=C\[C@@H]1CCNC1)/c1cnco1	176
CC(=O)c1ccc(N(C)C)cn1	97
CC(=O)n1ncc2c1CCCC2	49
COc1ncc2c(n1)CCCC2	43
CC(=O)NCCc1ccncc1	18
CC(=O)NCNc1ccccc1	13
Cc1cccc(C(=O)NCN)c1	0

## C11H11NO3 (±1 kJ/mol)

isomer	relative enthalpy (kJ/mol)
O=C(/C=C\Cc1ccccc1)C[N+](=O)[O-]	9
O=C(/C=C/Cc1ccccc1)C[N+](=O)[O-]	0

## C8H11NO3 (±0.9 kJ/mol)

isomer	relative enthalpy (kJ/mol)
NC(=O)[C@@H]1CCC(=O)[C@H](C=O)C1	6
NC(=O)[C@@H]1CCC(=O)[C@@H](C=O)C1	0

## C5H12N2O (±1.5 kJ/mol)

isomer	relative enthalpy (kJ/mol)
OCC[C@@H]1CCNN1	174
CN(C)C/N=C/CO	172
CN1CCO[C@@H](N)C1	108
CCNC(=O)[C@@H](C)N	0